Geometry and vibrations (computed, isolated molecules, Å, at the energy minimum):

O[C@@H](c1ccccc1)[C@@]12CCCC[C@@H]1CCC2, C16H22O:

Harmonic vibrations (cm^-1): 38, 71, 78, 105, 130, 189, 198, 228, 241, 268, 289, 318, 339, 364, 381, 416, 430, 437, 486, 542, 583, 608, 626, 666, 708, 717, 731, 767, 789, 808, 832, 861, 867, 885, 892, 914, 926, 939, 965, 980, 994, 1008, 1008, 1018, 1032, 1049, 1058, 1063, 1076, 1094, 1106, 1112, 1137, 1150, 1173, 1178, 1197, 1209, 1231, 1236, 1244, 1256, 1278, 1292, 1301, 1310, 1318, 1325, 1336, 1348, 1350, 1371, 1374, 1386, 1391, 1392, 1401, 1405, 1486, 1489, 1492, 1495, 1499, 1506, 1515, 1525, 1530, 1632, 1652, 3009, 3012, 3018, 3025, 3030, 3047, 3056, 3057, 3067, 3070, 3073, 3079, 3082, 3085, 3100, 3113, 3164, 3181, 3190, 3200, 3207, 3835
Zero-point energy: 917.2 kJ/mol
Entropy at 298.15 K (vibrations below 60 cm^-1 counted as 60): 501.0 J/(mol K)
Rotational constants (GHz): 0.897, 0.330, 0.295

39
C16H22O
C 0.5659 2.6347 0.8949
H -4.5369 -2.7142 1.9350
C -1.3734 -1.4954 2.0635
H 2.4241 0.4064 -2.8717
H -3.9054 -2.9781 -0.4456
H -0.5967 1.6735 -1.4189
C -1.0137 -1.6239 0.7212
C -3.5563 -2.4114 1.5962
C 0.1843 1.1695 1.0784
C -2.6361 -1.8853 2.4969
H 0.5559 -1.7825 -0.6805
H 2.2827 3.8147 0.3152
H -0.0896 3.1121 0.1615
H 2.6746 2.3404 1.1895
C 1.8607 0.5349 -0.7721
C 2.1975 2.0228 -0.8836
H 2.6263 0.0491 -0.1665
H -1.4565 0.1671 -1.2062
C -3.2026 -2.5569 0.2595
H -0.8726 1.0903 1.3431
C 0.2674 0.0559 -2.5813
C 0.4633 0.2971 -0.1493
O 1.3601 -1.4708 1.1938
H 0.1473 0.7282 -3.4292
C 2.0095 2.7645 0.4309
H -0.1431 -0.9065 -2.8882
C 0.3500 -1.2009 0.2244
C -1.9373 -2.1712 -0.1697
H 0.7546 0.7693 1.9199
C -0.4636 0.5954 -1.3372
H 1.5621 2.4862 -1.6462
H -1.6595 -2.3005 -1.2086
H 1.2780 -2.3917 1.4502
H -2.9015 -1.7781 3.5395
C 1.7538 -0.0915 -2.1706
H -0.6576 -1.0945 2.7673
H 2.0452 -1.1413 -2.1510
H 0.4144 3.1640 1.8371
H 3.2248 2.1187 -1.2416

O[C@@H](c1ccccc1)[C@]12CCCC[C@@H]1CCC2, C16H22O:

Harmonic vibrations (cm^-1): 34, 72, 86, 127, 163, 204, 211, 221, 272, 276, 299, 324, 332, 369, 417, 424, 429, 460, 481, 540, 546, 608, 624, 630, 648, 717, 736, 777, 789, 823, 843, 851, 867, 871, 877, 915, 936, 941, 949, 970, 995, 1008, 1018, 1025, 1041, 1049, 1071, 1076, 1091, 1101, 1107, 1119, 1131, 1156, 1173, 1174, 1198, 1216, 1222, 1234, 1243, 1264, 1272, 1293, 1302, 1310, 1320, 1333, 1338, 1348, 1358, 1367, 1372, 1383, 1384, 1392, 1414, 1418, 1485, 1487, 1492, 1496, 1501, 1503, 1512, 1518, 1530, 1631, 1651, 2960, 3018, 3025, 3027, 3032, 3038, 3043, 3056, 3068, 3069, 3071, 3077, 3084, 3102, 3115, 3130, 3174, 3181, 3190, 3198, 3207, 3824
Zero-point energy: 918.0 kJ/mol
Entropy at 298.15 K (vibrations below 60 cm^-1 counted as 60): 493.9 J/(mol K)
Rotational constants (GHz): 0.829, 0.370, 0.299

39
C16H22O
H 1.7394 2.4583 -0.1579
H -0.7563 2.6611 -1.7099
H -1.4804 -3.7415 -0.8246
C -0.7559 0.0746 -0.1045
H -0.4277 2.1409 0.6024
H 1.9461 -1.5107 1.4185
H -0.5267 -1.8490 -2.1400
H -1.1875 -2.9542 1.5472
C -1.5683 2.0715 -1.2907
C 1.7037 0.4282 0.5285
O 0.9283 0.6660 -1.7470
H 3.5291 -0.7508 3.1426
H -2.7728 -2.7048 -0.2527
H -2.0613 1.5282 0.7578
C -1.5260 -1.7546 -1.7072
H 4.2264 1.6242 3.2297
H -2.2351 -2.0001 -2.5007
H -2.0280 -0.6679 1.4359
C 0.7285 -0.0481 -0.5291
C -1.0083 -0.8561 1.0885
C 3.5246 1.2912 2.4784
C -1.8391 0.8299 -2.1775
C 2.2330 -0.4678 1.4585
C 3.0206 2.1887 1.5439
C -1.1832 1.5334 0.1078
H 3.3310 3.2240 1.5663
H -2.8195 0.8707 -2.6528
H -2.4429 2.7178 -1.2253
H -1.0886 0.7445 -2.9582
C 2.1184 1.7602 0.5757
H 1.8641 0.6152 -1.9553
H -0.3464 -0.6286 1.9258
H -2.7203 -0.3630 -0.6770
H 0.1643 -2.5866 0.5124
C -1.7144 -2.7174 -0.5291
H 0.9382 -1.1056 -0.7074
C -1.7556 -0.3433 -1.2041
C 3.1307 -0.0415 2.4307
C -0.8821 -2.3367 0.7005

S/C=N/CC1CC1, C5H9NS:

Harmonic vibrations (cm^-1): 53, 87, 148, 250, 288, 349, 372, 395, 523, 772, 783, 813, 847, 917, 934, 941, 983, 1035, 1051, 1067, 1077, 1138, 1189, 1201, 1224, 1280, 1341, 1358, 1431, 1474, 1495, 1521, 1672, 2705, 2970, 3035, 3069, 3141, 3147, 3179, 3229, 3242
Zero-point energy: 345.3 kJ/mol
Entropy at 298.15 K (vibrations below 60 cm^-1 counted as 60): 370.6 J/(mol K)
Rotational constants (GHz): 7.181, 0.847, 0.803

16
C5H9NS
C -2.1983 0.5415 0.0327
N 1.2836 -0.8583 -0.4281
H -1.0109 2.3499 -0.4966
C -0.1141 -0.9827 -0.0424
H -0.2392 -0.9715 1.0492
H 3.7477 -0.5745 -1.0926
H 1.8398 -0.5874 1.5598
C 2.1138 -0.6523 0.5024
H -0.4611 1.5120 1.0224
H -0.9026 0.1761 -1.7233
C -0.9916 1.4407 0.0835
C -0.9234 0.1319 -0.6437
H -3.0294 0.8410 -0.5863
H -0.4750 -1.9439 -0.4119
S 3.8330 -0.4426 0.2366
H -2.4722 0.0201 0.9383

S/C=N\CC1CC1, C5H9NS:

Harmonic vibrations (cm^-1): 31, 127, 145, 198, 281, 342, 467, 482, 602, 734, 787, 809, 813, 852, 891, 967, 973, 1033, 1053, 1054, 1087, 1138, 1139, 1206, 1236, 1277, 1344, 1397, 1415, 1461, 1476, 1516, 1670, 2721, 2980, 3019, 3148, 3150, 3153, 3166, 3237, 3248
Zero-point energy: 345.9 kJ/mol
Entropy at 298.15 K (vibrations below 60 cm^-1 counted as 60): 365.9 J/(mol K)
Rotational constants (GHz): 7.371, 0.958, 0.913

16
C5H9NS
H -1.4213 0.1422 -0.9110
H -1.4669 -0.2865 0.7985
H -2.1721 3.7000 0.8534
H -0.5840 -2.2049 -0.5697
N 0.0583 1.0368 0.2618
C 1.2911 -1.5955 0.4141
H 1.5197 -2.6125 0.6933
C 0.0182 -1.3378 -0.3343
H 1.6080 -0.8341 1.1105
C 1.3330 -1.2290 -1.0459
H 1.5891 -1.9973 -1.7590
S -2.2557 2.4042 0.5403
H 0.0996 3.0099 0.7553
C -0.7924 -0.1008 -0.0461
C -0.5019 2.1390 0.5214
H 1.6774 -0.2338 -1.2826

c1nnnc2c1CCOCC2, C7H9N3O:

Harmonic vibrations (cm^-1): 95, 109, 218, 229, 319, 321, 398, 421, 430, 508, 561, 610, 635, 748, 814, 832, 863, 890, 948, 958, 1000, 1006, 1030, 1072, 1095, 1105, 1160, 1201, 1229, 1239, 1263, 1287, 1330, 1342, 1371, 1385, 1396, 1421, 1432, 1468, 1476, 1498, 1507, 1585, 1608, 2999, 3003, 3038, 3045, 3089, 3106, 3111, 3115, 3176
Zero-point energy: 425.2 kJ/mol
Entropy at 298.15 K (vibrations below 60 cm^-1 counted as 60): 379.9 J/(mol K)
Rotational constants (GHz): 2.344, 0.921, 0.704

20
C7H9N3O
H 1.4272 2.8128 0.1941
N 1.4607 2.2858 -1.7836
C -0.0080 -1.5160 -0.8271
H -2.0370 -0.8243 -0.5279
N 0.7786 0.1648 -2.3595
O -1.2187 -1.2959 1.3083
H -0.1273 -2.0009 -1.7949
H 0.6449 1.4147 1.9564
C 0.4529 0.5081 1.3798
C 0.7372 0.7884 -0.0638
H 1.1308 -0.2636 1.7522
H 0.7162 -2.0933 -0.2470
H -1.1659 0.1096 2.7263
N 1.2362 1.3602 -2.6944
C 1.2203 2.0072 -0.4992
H -1.7692 -2.5343 -0.1594
H -1.6893 0.7065 1.1434
C -0.9774 0.0490 1.6563
C -1.3375 -1.5392 -0.0792
C 0.5251 -0.1398 -1.0806

Br[C@@H]1CCC[C@@H]1c1ccccc1, C11H13Br:

Harmonic vibrations (cm^-1): 11, 60, 84, 140, 179, 189, 273, 341, 398, 409, 446, 536, 616, 630, 645, 708, 712, 754, 787, 844, 855, 908, 909, 934, 957, 976, 987, 1005, 1019, 1022, 1053, 1065, 1094, 1140, 1146, 1174, 1204, 1211, 1220, 1244, 1258, 1281, 1303, 1322, 1327, 1335, 1345, 1360, 1387, 1483, 1486, 1497, 1518, 1537, 1631, 1655, 2982, 3040, 3064, 3075, 3105, 3121, 3131, 3138, 3170, 3181, 3191, 3201, 3208
Zero-point energy: 557.5 kJ/mol
Entropy at 298.15 K (vibrations below 60 cm^-1 counted as 60): 436.3 J/(mol K)
Rotational constants (GHz): 1.162, 0.486, 0.414

25
C11H13Br
H 0.5804 -2.2733 -0.4963
H 0.6754 -0.7430 1.4022
H -2.0020 0.3958 0.5491
H -0.4150 -3.0114 1.5762
Br -1.3704 -1.4302 -1.7457
C -0.3050 -1.7634 -0.1320
C 2.4444 1.3130 -1.6701
C -1.3707 -0.1351 1.2605
C 1.8044 0.3409 -0.9151
H -1.6900 -3.3587 0.4130
C 1.9297 2.6052 -1.7227
C 0.1338 1.9288 -0.2606
C 0.6361 0.6315 -0.2051
C -1.9930 -1.5096 1.5948
C -1.1192 -2.5578 0.8747
H 0.3694 3.9106 -1.0451
H -2.0060 -1.6935 2.6672
C -0.0233 -0.4540 0.6052
H -0.7638 2.1850 0.2837
H -1.2543 0.4981 2.1384
H 2.4264 3.3658 -2.3080
C 0.7758 2.9093 -1.0139
H -3.0223 -1.5576 1.2465
H 3.3433 1.0636 -2.2163
H 2.2160 -0.6598 -0.8804